A molecule relaxed and distorted, calculated positions (Å). Atoms in the order of the SMILES, hydrogens last

C=CC(=C)/C=C\CC#N

1.920 eV higher:
C1: at (-0.951, 2.789, -0.049)
C2: at (-1.266, 1.552, -0.677)
C3: at (-0.994, 0.341, -0.239)
C4: at (-1.273, -0.822, -1.118)
C5: at (-0.137, 0.090, 0.979)
C6: at (0.990, -0.471, 1.207)
C7: at (1.781, -1.163, 0.038)
C8: at (1.597, -2.661, 0.076)
N9: at (1.355, -3.749, 0.129)
H10: at (-0.260, 2.776, 0.799)
H11: at (-1.280, 3.713, -0.392)
H12: at (-1.986, 1.729, -1.594)
H13: at (-0.967, -1.744, -0.685)
H14: at (-1.807, -0.645, -1.971)
H15: at (-0.564, 0.597, 1.912)
H16: at (1.416, -0.628, 2.148)
H17: at (2.799, -0.955, 0.159)
H18: at (1.348, -0.831, -0.956)

Relaxed:
C1: at (-0.918, 2.780, -0.082)
C2: at (-1.302, 1.649, -0.685)
C3: at (-0.902, 0.303, -0.268)
C4: at (-1.250, -0.767, -1.003)
C5: at (-0.159, 0.160, 0.998)
C6: at (0.982, -0.512, 1.172)
C7: at (1.755, -1.201, 0.079)
C8: at (1.583, -2.656, 0.132)
N9: at (1.423, -3.799, 0.182)
H10: at (-0.257, 2.770, 0.774)
H11: at (-1.252, 3.742, -0.440)
H12: at (-1.953, 1.701, -1.550)
H13: at (-1.002, -1.772, -0.694)
H14: at (-1.813, -0.646, -1.918)
H15: at (-0.586, 0.660, 1.860)
H16: at (1.407, -0.571, 2.165)
H17: at (2.819, -0.987, 0.178)
H18: at (1.426, -0.857, -0.900)